Effects of one substituent, calculated (gas phase, 298.15 K, ±2 kJ/mol)

Bond dissociation enthalpy:

| substituent | molecule | product | bond dissociation enthalpy (kJ/mol) |
| --- | --- | --- | --- |
| carboxy | CC(CCO)C(=O)O | CC(C[CH]O)C(=O)O + [H] | 390.8 |
| methyl | CC(C)CCO | CC(C)C[CH]O + [H] | 395.0 |
| dimethoxyphosphoryloxy | COP(=O)(OC)OC(C)CCO | COP(=O)(OC)OC(C)C[CH]O + [H] | 396.6 |
| sulfooxy | CC(CCO)OS(=O)(=O)O | CC(C[CH]O)OS(=O)(=O)O + [H] | 403.5 |
| methylsulfonyloxy | CC(CCO)OS(C)(=O)=O | CC(C[CH]O)OS(C)(=O)=O + [H] | 399.4 |

| substituent | molecule | product | bond dissociation enthalpy (kJ/mol) |
| --- | --- | --- | --- |
| tert-butyl | COC(=O)c1cscc1C(C)(C)C | COC(=O)c1cs[c]c1C(C)(C)C + [H] | 488.2 |
| formyl | COC(=O)c1cscc1C=O | COC(=O)c1cs[c]c1C=O + [H] | 501.6 |
| acetamido | COC(=O)c1cscc1NC(C)=O | COC(=O)c1cs[c]c1NC(C)=O + [H] | 496.1 |
| fluoro | COC(=O)c1cscc1F | COC(=O)c1cs[c]c1F + [H] | 503.1 |
| cyclopropyl | COC(=O)c1cscc1C1CC1 | COC(=O)c1cs[c]c1C1CC1 + [H] | 493.2 |

Proton affinity:

| substituent | molecule | product | proton affinity (kJ/mol) |
| --- | --- | --- | --- |
| H | COC(=S)Cc1ccc(C(F)(F)F)cc1 | COC(=[SH+])Cc1ccc(C(F)(F)F)cc1 | 853.3 |
| allyl | C=CCCOC(=S)Cc1ccc(C(F)(F)F)cc1 | C=CCCOC(=[SH+])Cc1ccc(C(F)(F)F)cc1 | 860.2 |
| aminomethyl | NCCOC(=S)Cc1ccc(C(F)(F)F)cc1 | NCCOC(=[SH+])Cc1ccc(C(F)(F)F)cc1 | 873.7 |
| methylsulfinyl | CS(=O)COC(=S)Cc1ccc(C(F)(F)F)cc1 | CS(=O)COC(=[SH+])Cc1ccc(C(F)(F)F)cc1 | 860.6 |
| oxiranyl | FC(F)(F)c1ccc(CC(=S)OCC2CO2)cc1 | FC(F)(F)c1ccc(CC(=[SH+])OCC2CO2)cc1 | 856.4 |